Tautomeric equilibria, computed (isolated molecules, 298.15 K, ±3 kJ/mol):

{"tautomer_a": "O=NCOC1CCC1", "tautomer_b": "ON=COC1CCC1", "delta_h_a_to_b_kj_per_mol": -85.7, "delta_g_a_to_b_kj_per_mol": -85.7}
{"tautomer_a": "O=NCOCCc1nncs1", "tautomer_b": "ON=COCCc1nncs1", "delta_h_a_to_b_kj_per_mol": -83.9, "delta_g_a_to_b_kj_per_mol": -84.4}
{"tautomer_a": "O=NCN(OC=NO)c1ccccc1", "tautomer_b": "ON=CON(C=NO)c1ccccc1", "delta_h_a_to_b_kj_per_mol": -68.0, "delta_g_a_to_b_kj_per_mol": -64.6}
{"tautomer_a": "O=NCON(CN=O)c1ccccc1", "tautomer_b": "ON=CON(C=NO)c1ccccc1", "delta_h_a_to_b_kj_per_mol": -139.9, "delta_g_a_to_b_kj_per_mol": -135.9}
{"tautomer_a": "O=NCON(C=NO)c1ccccc1", "tautomer_b": "ON=CON(C=NO)c1ccccc1", "delta_h_a_to_b_kj_per_mol": -74.7, "delta_g_a_to_b_kj_per_mol": -71.3}